Bond lengths and angles of C#CC[C@H](CCO)OC(C)=O (calculated, isolated molecules, atoms numbered as in the SMILES, hydrogens last):

bond: length (Å)
C1#C2: 1.205
C2-C3: 1.460
C3-C4: 1.525
C4-C5: 1.515
C5-C6: 1.522
C6-O7: 1.412
C4-O8: 1.448
O8-C9: 1.340
C9-C10: 1.498
C9=O11: 1.208

angle: value (degrees)
C1-C2-C3: 178.7
C2-C3-C4: 111.9
C3-C4-C5: 112.9
C3-C4-O8: 104.8
C5-C4-O8: 110.0
C4-C5-C6: 114.1
C5-C6-O7: 112.7
C4-O8-C9: 117.7
O8-C9-C10: 111.0
O8-C9-O11: 124.3
C10-C9-O11: 124.7